Calculated positions (Å), a relaxed molecule. Atoms in no particular order

atom x y z
F1 -3.064 -0.112 -0.300
N2 2.354 2.395 0.028
F3 -1.497 1.173 -1.037
H4 0.583 -1.008 2.375
C5 1.260 0.085 -0.546
C6 -1.768 -0.072 -0.615
H7 2.055 -0.645 -0.702
H8 0.697 0.182 -1.468
C9 1.873 1.376 -0.223
F10 -1.596 -0.871 -1.683
C11 0.390 -0.398 0.578
O12 1.147 -0.755 1.639
H13 -1.493 -0.864 1.401
C14 -0.942 -0.483 0.554

Bonds of each atom but hydrogen, with their lengths:
F1: C6 1.334
N2: C9 1.154
F3: C6 1.342
C5: H7 1.091, H8 1.085, C9 1.465, C11 1.501
C6: F1 1.334, F3 1.342, F10 1.345, C14 1.489
C9: N2 1.154, C5 1.465
F10: C6 1.345
C11: C5 1.501, O12 1.351, C14 1.335
O12: H4 0.961, C11 1.351
C14: C6 1.489, C11 1.335, H13 1.080

Double bond: C11=C14
Triple bond: N2#C9

SMILES: N#CC/C(O)=C\C(F)(F)F

Atoms in the order of the SMILES: N2, C9, C5, C11, O12, C14, C6, F1, F10, F3